**Computed effects of one substituent (gas phase, 298.15 K, ±2 kJ/mol)**

Bond dissociation enthalpy

substituent: molecule, product, bond dissociation enthalpy (kJ/mol)
acetamido: CC(=O)Nc1cccnc1N[N+](=O)[O-], CC(=O)Nc1[c]ccnc1N[N+](=O)[O-] + [H], 474
chloro: O=[N+]([O-])Nc1ncccc1Cl, O=[N+]([O-])Nc1ncc[c]c1Cl + [H], 480
H: O=[N+]([O-])Nc1ccccn1, O=[N+]([O-])Nc1c[c]ccn1 + [H], 472
isopropyl: CC(C)c1cccnc1N[N+](=O)[O-], CC(C)c1[c]ccnc1N[N+](=O)[O-] + [H], 469
acetyl: CC(=O)c1cccnc1N[N+](=O)[O-], CC(=O)c1[c]ccnc1N[N+](=O)[O-] + [H], 468
formyl: O=Cc1cccnc1N[N+](=O)[O-], O=Cc1[c]ccnc1N[N+](=O)[O-] + [H], 479
aminomethyl: NCc1cccnc1N[N+](=O)[O-], NCc1[c]ccnc1N[N+](=O)[O-] + [H], 474

Deprotonation enthalpy

substituent: molecule, product, deprotonation enthalpy (kJ/mol)
acetoxy: COCNC(=O)NCOC(C)=O, COCNC(=O)[N-]COC(C)=O, 1466
cyano: COCNC(=O)NCC#N, COCNC(=O)[N-]CC#N, 1435
isopropyl: COCNC(=O)NCC(C)C, COCNC(=O)[N-]CC(C)C, 1485
mercapto: COCNC(=O)NCS, COCNC(=O)[N-]CS, 1477
ethynyl: C#CCNC(=O)NCOC, C#CC[N-]C(=O)NCOC, 1472
formyl: COCNC(=O)NCC=O, COCNC(=O)[N-]CC=O, 1454
hydroxy: COCNC(=O)NCO, COCNC(=O)[N-]CO, 1466
methylsulfonyl: COCNC(=O)NCS(C)(=O)=O, COCNC(=O)[N-]CS(C)(=O)=O, 1420
nitro: COCNC(=O)NC[N+](=O)[O-], COCNC(=O)[N-]C[N+](=O)[O-], 1425
methylthio: COCNC(=O)NCSC, COCNC(=O)[N-]CSC, 1465
trifluoromethyl: COCNC(=O)NCC(F)(F)F, COCNC(=O)[N-]CC(F)(F)F, 1447
hydroxymethyl: COCNC(=O)NCCO, COCNC(=O)[N-]CCO, 1450
methyl: CCNC(=O)NCOC, CC[N-]C(=O)NCOC, 1497
amino: COCNC(=O)NCN, COCNC(=O)[N-]CN, 1496
dimethylamino: COCNC(=O)NCN(C)C, COCNC(=O)[N-]CN(C)C, 1487
cyclopropyl: COCNC(=O)NCC1CC1, COCNC(=O)[N-]CC1CC1, 1486
benzyl: COCNC(=O)NCCc1ccccc1, COCNC(=O)[N-]CCc1ccccc1, 1480
ethyl: CCCNC(=O)NCOC, CCC[N-]C(=O)NCOC, 1494
phenyl: COCNC(=O)NCc1ccccc1, COCNC(=O)[N-]Cc1ccccc1, 1471
fluoro: COCNC(=O)NCF, COCNC(=O)[N-]CF, 1460
carbamoyl: COCNC(=O)NCC(N)=O, COCNC(=O)[N-]CC(N)=O, 1438
acetyl: COCNC(=O)NCC(C)=O, COCNC(=O)[N-]CC(C)=O, 1456
acetamido: COCNC(=O)NCNC(C)=O, COCNC(=O)[N-]CNC(C)=O, 1455
methoxycarbonyl: COCNC(=O)NCC(=O)OC, COCNC(=O)[N-]CC(=O)OC, 1472
tert-butyl: COCNC(=O)NCC(C)(C)C, COCNC(=O)[N-]CC(C)(C)C, 1485
H: CNC(=O)NCOC, C[N-]C(=O)NCOC, 1496
vinyl: C=CCNC(=O)NCOC, C=CC[N-]C(=O)NCOC, 1480
carboxy: COCNC(=O)NCC(=O)O, COCNC(=O)[N-]CC(=O)O, 1415
aminomethyl: COCNC(=O)NCCN, COCNC(=O)[N-]CCN, 1481

Proton affinity

substituent: molecule, product, proton affinity (kJ/mol)
methoxy: COCNC(=O)c1cccc(CN)c1, COCNC(=[OH+])c1cccc(CN)c1, 926
formyl: NCc1cccc(C(=O)NCC=O)c1, NCc1cccc(C(=[OH+])NCC=O)c1, 918
hydroxymethyl: NCc1cccc(C(=O)NCCO)c1, NCc1cccc(C(=[OH+])NCCO)c1, 948
ethynyl: C#CCNC(=O)c1cccc(CN)c1, C#CCNC(=[OH+])c1cccc(CN)c1, 918
methylthio: CSCNC(=O)c1cccc(CN)c1, CSCNC(=[OH+])c1cccc(CN)c1, 924
mercapto: NCc1cccc(C(=O)NCS)c1, NCc1cccc(C(=[OH+])NCS)c1, 909
methylsulfonyl: CS(=O)(=O)CNC(=O)c1cccc(CN)c1, CS(=O)(=O)CNC(=[OH+])c1cccc(CN)c1, 910
cyano: N#CCNC(=O)c1cccc(CN)c1, N#CCNC(=[OH+])c1cccc(CN)c1, 883
acetamido: CC(=O)NCNC(=O)c1cccc(CN)c1, CC(=O)NCNC(=[OH+])c1cccc(CN)c1, 959
methoxycarbonyl: COC(=O)CNC(=O)c1cccc(CN)c1, COC(=O)CNC(=[OH+])c1cccc(CN)c1, 932
isopropyl: CC(C)CNC(=O)c1cccc(CN)c1, CC(C)CNC(=[OH+])c1cccc(CN)c1, 936
cyclopropyl: NCc1cccc(C(=O)NCC2CC2)c1, NCc1cccc(C(=[OH+])NCC2CC2)c1, 940
acetoxy: CC(=O)OCNC(=O)c1cccc(CN)c1, CC(=O)OCNC(=[OH+])c1cccc(CN)c1, 939
hydroxy: NCc1cccc(C(=O)NCO)c1, NCc1cccc(C(=[OH+])NCO)c1, 902
trifluoromethyl: NCc1cccc(C(=O)NCC(F)(F)F)c1, NCc1cccc(C(=[OH+])NCC(F)(F)F)c1, 895
carbamoyl: NCc1cccc(C(=O)NCC(N)=O)c1, NCc1cccc(C(=[OH+])NCC(N)=O)c1, 941
aminomethyl: NCCNC(=O)c1cccc(CN)c1, NCCNC(=[OH+])c1cccc(CN)c1, 952
ethyl: CCCNC(=O)c1cccc(CN)c1, CCCNC(=[OH+])c1cccc(CN)c1, 935
acetyl: CC(=O)CNC(=O)c1cccc(CN)c1, CC(=O)CNC(=[OH+])c1cccc(CN)c1, 925
fluoro: NCc1cccc(C(=O)NCF)c1, NCc1cccc(C(=[OH+])NCF)c1, 892
tert-butyl: CC(C)(C)CNC(=O)c1cccc(CN)c1, CC(C)(C)CNC(=[OH+])c1cccc(CN)c1, 938
chloro: NCc1cccc(C(=O)NCCl)c1, NCc1cccc(C(=[OH+])NCCl)c1, 896
vinyl: C=CCNC(=O)c1cccc(CN)c1, C=CCNC(=[OH+])c1cccc(CN)c1, 930
H: CNC(=O)c1cccc(CN)c1, CNC(=[OH+])c1cccc(CN)c1, 927
nitro: NCc1cccc(C(=O)NC[N+](=O)[O-])c1, NCc1cccc(C(=[OH+])NC[N+](=O)[O-])c1, 873
bromo: NCc1cccc(C(=O)NCBr)c1, NCc1cccc(C(=[OH+])NCBr)c1, 896
dimethylamino: CN(C)CNC(=O)c1cccc(CN)c1, CN(C)CNC(=[OH+])c1cccc(CN)c1, 935
amino: NCNC(=O)c1cccc(CN)c1, NCNC(=[OH+])c1cccc(CN)c1, 934
phenyl: NCc1cccc(C(=O)NCc2ccccc2)c1, NCc1cccc(C(=[OH+])NCc2ccccc2)c1, 936
methyl: CCNC(=O)c1cccc(CN)c1, CCNC(=[OH+])c1cccc(CN)c1, 932
carboxy: NCc1cccc(C(=O)NCC(=O)O)c1, NCc1cccc(C(=[OH+])NCC(=O)O)c1, 924